## Computed tautomers (isolated molecules, 298.15 K, ±0.02 eV)

tautomer A: tautomer B | ΔH (A to B) (eV) | ΔG (A to B) (eV) | B at equilibrium (%)
C#Cc1cnc(C)nc1: C#CC1=CNC(=C)N=C1 | 0.997 | 1.017 | <1
C#Cc1cnc(CC)nc1: C#CC1=CNC(=CC)N=C1 | 0.951 | 0.940 | <1
C#Cc1cnc(NC(C)=O)nc1: C#Cc1cnc(=NC(=C)O)[nH]c1 | 1.457 | 1.477 | <1
C#Cc1cnc(NC(C)=O)nc1: C#Cc1cnc(NC(=C)O)nc1 | 0.753 | 0.774 | <1
C#Cc1cnc(NC(C)=O)nc1: C#Cc1cnc(N=C(C)O)nc1 | 0.348 | 0.357 | <1
C#Cc1cnc(NC(C)=O)nc1: C#Cc1cnc(=NC(C)=O)[nH]c1 | 0.504 | 0.507 | <1
C#Cc1cnc(O)nc1: C#Cc1cnc(=O)[nH]c1 | 0.131 | 0.117 | 1